## Computed reaction enthalpies from bond strengths (gas phase, 298.15 K, bond dissociation enthalpies in kJ/mol, machine-learned potential, ±2 kJ/mol)

CN(C)C1CN(S)CCO1 + water, O -> OC1CN(S)CCO1 + dimethylamine, CNC: ΔH 29.9 kJ/mol
  broken: C-N in CN(C)C1CN(S)CCO1 341.3, O-H in water, O 496.4
  formed: C-O in OC1CN(S)CCO1 415.2, N-H in dimethylamine, CNC 392.6